## Bond dissociation enthalpy by substituent (computed, gas phase, 298.15 K, machine-learned potential, ±0.5 kcal/mol)

{"substituent": "methylthio", "molecule": "CSCC(=O)Nc1cccc(N(C)C)c1", "product": "CSCC(=O)Nc1[c]ccc(N(C)C)c1 + [H]", "bond_dissociation_enthalpy_kcal_per_mol": 114.4}
{"substituent": "H", "molecule": "CC(=O)Nc1cccc(N(C)C)c1", "product": "CC(=O)Nc1[c]ccc(N(C)C)c1 + [H]", "bond_dissociation_enthalpy_kcal_per_mol": 114.1}
{"substituent": "isopropyl", "molecule": "CC(C)CC(=O)Nc1cccc(N(C)C)c1", "product": "CC(C)CC(=O)Nc1[c]ccc(N(C)C)c1 + [H]", "bond_dissociation_enthalpy_kcal_per_mol": 114.2}
{"substituent": "aminomethyl", "molecule": "CN(C)c1cccc(NC(=O)CCN)c1", "product": "CN(C)c1cc[c]c(NC(=O)CCN)c1 + [H]", "bond_dissociation_enthalpy_kcal_per_mol": 114.3}
{"substituent": "vinyl", "molecule": "C=CCC(=O)Nc1cccc(N(C)C)c1", "product": "C=CCC(=O)Nc1[c]ccc(N(C)C)c1 + [H]", "bond_dissociation_enthalpy_kcal_per_mol": 114.2}
{"substituent": "hydroxymethyl", "molecule": "CN(C)c1cccc(NC(=O)CCO)c1", "product": "CN(C)c1cc[c]c(NC(=O)CCO)c1 + [H]", "bond_dissociation_enthalpy_kcal_per_mol": 114.3}
{"substituent": "methoxy", "molecule": "COCC(=O)Nc1cccc(N(C)C)c1", "product": "COCC(=O)Nc1[c]ccc(N(C)C)c1 + [H]", "bond_dissociation_enthalpy_kcal_per_mol": 114.4}
{"substituent": "acetamido", "molecule": "CC(=O)NCC(=O)Nc1cccc(N(C)C)c1", "product": "CC(=O)NCC(=O)Nc1[c]ccc(N(C)C)c1 + [H]", "bond_dissociation_enthalpy_kcal_per_mol": 114.8}
{"substituent": "ethynyl", "molecule": "C#CCC(=O)Nc1cccc(N(C)C)c1", "product": "C#CCC(=O)Nc1[c]ccc(N(C)C)c1 + [H]", "bond_dissociation_enthalpy_kcal_per_mol": 114.4}
{"substituent": "bromo", "molecule": "CN(C)c1cccc(NC(=O)CBr)c1", "product": "CN(C)c1cc[c]c(NC(=O)CBr)c1 + [H]", "bond_dissociation_enthalpy_kcal_per_mol": 114.5}
{"substituent": "acetoxy", "molecule": "CC(=O)OCC(=O)Nc1cccc(N(C)C)c1", "product": "CC(=O)OCC(=O)Nc1[c]ccc(N(C)C)c1 + [H]", "bond_dissociation_enthalpy_kcal_per_mol": 114.3}
{"substituent": "cyano", "molecule": "CN(C)c1cccc(NC(=O)CC#N)c1", "product": "CN(C)c1cc[c]c(NC(=O)CC#N)c1 + [H]", "bond_dissociation_enthalpy_kcal_per_mol": 114.7}

{"substituent": "acetamido", "molecule": "CC(=O)NCCCCO", "product": "CC(=O)N[CH]CCCO + [H]", "bond_dissociation_enthalpy_kcal_per_mol": 93.9}
{"substituent": "acetyl", "molecule": "CC(=O)CCCCO", "product": "CC(=O)[CH]CCCO + [H]", "bond_dissociation_enthalpy_kcal_per_mol": 90.5}
{"substituent": "isopropyl", "molecule": "CC(C)CCCCO", "product": "CC(C)[CH]CCCO + [H]", "bond_dissociation_enthalpy_kcal_per_mol": 99.1}
{"substituent": "carboxy", "molecule": "O=C(O)CCCCO", "product": "O=C(O)[CH]CCCO + [H]", "bond_dissociation_enthalpy_kcal_per_mol": 95.6}
{"substituent": "hydroxy", "molecule": "OCCCCO", "product": "O[CH]CCCO + [H]", "bond_dissociation_enthalpy_kcal_per_mol": 95.6}
{"substituent": "ethyl", "molecule": "CCCCCCO", "product": "CC[CH]CCCO + [H]", "bond_dissociation_enthalpy_kcal_per_mol": 99.2}
{"substituent": "acetoxy", "molecule": "CC(=O)OCCCCO", "product": "CC(=O)O[CH]CCCO + [H]", "bond_dissociation_enthalpy_kcal_per_mol": 97.4}
{"substituent": "cyclopropyl", "molecule": "OCCCCC1CC1", "product": "OCCC[CH]C1CC1 + [H]", "bond_dissociation_enthalpy_kcal_per_mol": 97.1}
{"substituent": "peroxycarboxy", "molecule": "O=C(CCCCO)OO", "product": "O=C([CH]CCCO)OO + [H]", "bond_dissociation_enthalpy_kcal_per_mol": 94.3}
{"substituent": "bromo", "molecule": "OCCCCBr", "product": "OCCC[CH]Br + [H]", "bond_dissociation_enthalpy_kcal_per_mol": 98.7}
{"substituent": "formyl", "molecule": "O=CCCCCO", "product": "O=C[CH]CCCO + [H]", "bond_dissociation_enthalpy_kcal_per_mol": 87.4}
{"substituent": "methylthio", "molecule": "CSCCCCO", "product": "CS[CH]CCCO + [H]", "bond_dissociation_enthalpy_kcal_per_mol": 91.8}

{"substituent": "acetoxy", "molecule": "C#CCNC(=O)NCOC(C)=O", "product": "C#CCNC([NH])=O + [CH2]OC(C)=O", "bond_dissociation_enthalpy_kcal_per_mol": 95.3}
{"substituent": "ethyl", "molecule": "C#CCNC(=O)NCCC", "product": "C#CCNC([NH])=O + [CH2]CC", "bond_dissociation_enthalpy_kcal_per_mol": 91.1}
{"substituent": "cyano", "molecule": "C#CCNC(=O)NCC#N", "product": "C#CCNC([NH])=O + [CH2]C#N", "bond_dissociation_enthalpy_kcal_per_mol": 80.5}
{"substituent": "methylsulfonyl", "molecule": "C#CCNC(=O)NCS(C)(=O)=O", "product": "C#CCNC([NH])=O + [CH2]S(C)(=O)=O", "bond_dissociation_enthalpy_kcal_per_mol": 95.3}
{"substituent": "isopropyl", "molecule": "C#CCNC(=O)NCC(C)C", "product": "C#CCNC([NH])=O + [CH2]C(C)C", "bond_dissociation_enthalpy_kcal_per_mol": 91.7}
{"substituent": "H", "molecule": "C#CCNC(=O)NC", "product": "C#CCNC([NH])=O + [CH3]", "bond_dissociation_enthalpy_kcal_per_mol": 89.5}
{"substituent": "acetamido", "molecule": "C#CCNC(=O)NCNC(C)=O", "product": "C#CCNC([NH])=O + [CH2]NC(C)=O", "bond_dissociation_enthalpy_kcal_per_mol": 90.1}
{"substituent": "methoxycarbonyl", "molecule": "C#CCNC(=O)NCC(=O)OC", "product": "C#CCNC([NH])=O + [CH2]C(=O)OC", "bond_dissociation_enthalpy_kcal_per_mol": 87.4}
{"substituent": "fluoro", "molecule": "C#CCNC(=O)NCF", "product": "C#CCNC([NH])=O + [CH2]F", "bond_dissociation_enthalpy_kcal_per_mol": 97.1}
{"substituent": "methyl", "molecule": "C#CCNC(=O)NCC", "product": "C#CCNC([NH])=O + [CH2]C", "bond_dissociation_enthalpy_kcal_per_mol": 90.6}
{"substituent": "bromo", "molecule": "C#CCNC(=O)NCBr", "product": "C#CCNC([NH])=O + [CH2]Br", "bond_dissociation_enthalpy_kcal_per_mol": 91.9}
{"substituent": "trifluoromethyl", "molecule": "C#CCNC(=O)NCC(F)(F)F", "product": "C#CCNC([NH])=O + [CH2]C(F)(F)F", "bond_dissociation_enthalpy_kcal_per_mol": 92.1}